Bond lengths and angles, calculated (gas phase, atoms numbered as in the SMILES, hydrogens last):

CC(C)(CF)Cc1nn[nH]c1/N=C/c1nnoc1Cl:

{"bond": "C1-C2", "length_angstrom": 1.526}
{"bond": "C2-C3", "length_angstrom": 1.526}
{"bond": "C2-C4", "length_angstrom": 1.517}
{"bond": "C4-F5", "length_angstrom": 1.397}
{"bond": "C2-C6", "length_angstrom": 1.543}
{"bond": "C6-C7", "length_angstrom": 1.492}
{"bond": "C7:N8", "length_angstrom": 1.365}
{"bond": "N8:N9", "length_angstrom": 1.304}
{"bond": "N9:N10", "length_angstrom": 1.335}
{"bond": "N10:C11", "length_angstrom": 1.354}
{"bond": "C11-N12", "length_angstrom": 1.387}
{"bond": "N12=C13", "length_angstrom": 1.279}
{"bond": "C13-C14", "length_angstrom": 1.445}
{"bond": "C14:N15", "length_angstrom": 1.377}
{"bond": "N15:N16", "length_angstrom": 1.247}
{"bond": "N16:O17", "length_angstrom": 1.457}
{"bond": "O17:C18", "length_angstrom": 1.321}
{"bond": "C18-Cl19", "length_angstrom": 1.677}
{"bond": "C11:C7", "length_angstrom": 1.385}
{"bond": "C18:C14", "length_angstrom": 1.366}
{"bond": "C1-H20", "length_angstrom": 1.090}
{"bond": "C1-H21", "length_angstrom": 1.089}
{"bond": "C1-H22", "length_angstrom": 1.091}
{"bond": "C3-H23", "length_angstrom": 1.090}
{"bond": "C3-H24", "length_angstrom": 1.091}
{"bond": "C3-H25", "length_angstrom": 1.089}
{"bond": "C4-H26", "length_angstrom": 1.091}
{"bond": "C4-H27", "length_angstrom": 1.090}
{"bond": "C6-H28", "length_angstrom": 1.089}
{"bond": "C6-H29", "length_angstrom": 1.091}
{"bond": "N10-H30", "length_angstrom": 1.005}
{"bond": "C13-H31", "length_angstrom": 1.088}

{"angle": "C1-C2-C3", "value_degrees": 110.0}
{"angle": "C1-C2-C4", "value_degrees": 107.3}
{"angle": "C1-C2-C6", "value_degrees": 110.9}
{"angle": "C3-C2-C4", "value_degrees": 109.6}
{"angle": "C3-C2-C6", "value_degrees": 108.3}
{"angle": "C4-C2-C6", "value_degrees": 110.8}
{"angle": "C2-C4-F5", "value_degrees": 110.9}
{"angle": "C2-C6-C7", "value_degrees": 115.0}
{"angle": "C6-C7-N8", "value_degrees": 120.2}
{"angle": "C6-C7-C11", "value_degrees": 132.3}
{"angle": "N8-C7-C11", "value_degrees": 107.4}
{"angle": "C7-N8-N9", "value_degrees": 110.0}
{"angle": "N8-N9-N10", "value_degrees": 106.8}
{"angle": "N9-N10-C11", "value_degrees": 111.9}

O=C(COC(F)(F)F)C[C@H](O)Oc1ccccc1:

{"bond": "O1=C2", "length_angstrom": 1.213}
{"bond": "C2-C3", "length_angstrom": 1.518}
{"bond": "C3-O4", "length_angstrom": 1.429}
{"bond": "O4-C5", "length_angstrom": 1.342}
{"bond": "C5-F6", "length_angstrom": 1.317}
{"bond": "C5-F7", "length_angstrom": 1.342}
{"bond": "C5-F8", "length_angstrom": 1.334}
{"bond": "C2-C9", "length_angstrom": 1.510}
{"bond": "C9-C10", "length_angstrom": 1.525}
{"bond": "C10-O11", "length_angstrom": 1.386}
{"bond": "C10-O12", "length_angstrom": 1.419}
{"bond": "O12-C13", "length_angstrom": 1.373}
{"bond": "C13:C14", "length_angstrom": 1.393}
{"bond": "C14:C15", "length_angstrom": 1.386}
{"bond": "C15:C16", "length_angstrom": 1.393}
{"bond": "C16:C17", "length_angstrom": 1.387}
{"bond": "C17:C18", "length_angstrom": 1.394}
{"bond": "C18:C13", "length_angstrom": 1.391}
{"bond": "C3-H19", "length_angstrom": 1.088}
{"bond": "C3-H20", "length_angstrom": 1.088}
{"bond": "C9-H21", "length_angstrom": 1.089}
{"bond": "C9-H22", "length_angstrom": 1.086}
{"bond": "C10-H23", "length_angstrom": 1.091}
{"bond": "O11-H24", "length_angstrom": 0.967}
{"bond": "C14-H25", "length_angstrom": 1.081}
{"bond": "C15-H26", "length_angstrom": 1.081}
{"bond": "C16-H27", "length_angstrom": 1.080}
{"bond": "C17-H28", "length_angstrom": 1.081}
{"bond": "C18-H29", "length_angstrom": 1.078}

{"angle": "O1-C2-C3", "value_degrees": 118.5}
{"angle": "O1-C2-C9", "value_degrees": 121.8}
{"angle": "C3-C2-C9", "value_degrees": 119.5}
{"angle": "C2-C3-O4", "value_degrees": 113.9}
{"angle": "C3-O4-C5", "value_degrees": 114.5}
{"angle": "O4-C5-F6", "value_degrees": 108.4}
{"angle": "O4-C5-F7", "value_degrees": 112.0}
{"angle": "O4-C5-F8", "value_degrees": 112.5}
{"angle": "F6-C5-F7", "value_degrees": 108.6}
{"angle": "F6-C5-F8", "value_degrees": 108.7}
{"angle": "F7-C5-F8", "value_degrees": 106.6}
{"angle": "C2-C9-C10", "value_degrees": 108.9}
{"angle": "C9-C10-O11", "value_degrees": 112.9}
{"angle": "C9-C10-O12", "value_degrees": 104.5}